**Computed reaction energies (gas phase, 298.15 K, ±0.03 to 0.06 eV)**

reaction	heat of reaction (eV)	ΔG (eV)	log10 K
CSc1noc(N(C)c2c(F)cc3nnc(F)nc3c2N)c1CO + nitric acid, O[N+](=O)[O-] = CSc1noc(N(C)c2c(F)c([N+](=O)[O-])c3nnc(F)nc3c2N)c1CO + water, O	-0.760	-0.734	12.4
CSc1nsc(N)n1 + hydrogen peroxide, OO = CS(=O)c1nsc(N)n1 + water, O	-1.873	-1.817	30.7